Calculated conformers (gas phase, atoms numbered as in the SMILES, hydrogens last, machine-learned potential, ±0.4 kJ/mol):

**C=C(O)/C=C/OC**

conformer  shape                                                  relative energy (kJ/mol)
1          C1-C2-O3-H10 0°; C1-C2-C4-C5 -180°; C4-C5-O6-C7 0°     0.00
2          C1-C2-O3-H10 0°; C1-C2-C4-C5 -180°; C4-C5-O6-C7 -175°  7.51
3          C1-C2-O3-H10 -5°; C1-C2-C4-C5 -36°; C4-C5-O6-C7 -1°    10.34
4          C1-C2-O3-H10 152°; C1-C2-C4-C5 165°; C4-C5-O6-C7 -1°   10.72
5          C1-C2-O3-H10 -162°; C1-C2-C4-C5 47°; C4-C5-O6-C7 1°    14.60

**C=C(O)/C=C/P(C)C**

conformer  shape                                                    relative energy (kJ/mol)
1          C1-C2-O3-H11 -1°; C1-C2-C4-C5 180°; C4-C5-P6-C7 -129°    0.00
2          C1-C2-O3-H11 -175°; C1-C2-C4-C5 -178°; C4-C5-P6-C7 129°  4.82
3          C1-C2-O3-H11 165°; C1-C2-C4-C5 173°; C4-C5-P6-C7 121°    5.99
4          C1-C2-O3-H11 0°; C1-C2-C4-C5 -180°; C4-C5-P6-C7 51°      12.40
5          C1-C2-O3-H11 0°; C1-C2-C4-C5 -7°; C4-C5-P6-C7 133°       12.73

**C=C(O)/C=C\P(C)C**

conformer  shape                                                    relative energy (kJ/mol)
1          C1-C2-O3-H11 -180°; C1-C2-C4-C5 -180°; C4-C5-P6-C7 129°  0.00
2          C1-C2-O3-H11 6°; C1-C2-C4-C5 -176°; C4-C5-P6-C7 -177°    13.93
3          C1-C2-O3-H11 2°; C1-C2-C4-C5 30°; C4-C5-P6-C7 162°       19.75

**C=C(O)/C=C/[N+](=O)[O-]**

conformer  shape                                                   relative energy (kJ/mol)
1          C1-C2-O3-H11 0°; C1-C2-C4-C5 180°; C4-C5-N6-O7 179°     0.00
2          C1-C2-O3-H11 155°; C1-C2-C4-C5 171°; C4-C5-N6-O7 178°   11.64
3          C1-C2-O3-H11 1°; C1-C2-C4-C5 30°; C4-C5-N6-O7 -180°     15.18
4          C1-C2-O3-H11 168°; C1-C2-C4-C5 -38°; C4-C5-N6-O7 -179°  21.57

**C=C(O)/C=C/c1ccc([N+](=O)[O-])cc1**

conformer  shape                                                                       relative energy (kJ/mol)
1          C1-C2-O3-H17 0°; C1-C2-C4-C5 -180°; C4-C5-C6-C7 3°; C8-C9-N10-O11 -179°     0.00
2          C1-C2-O3-H17 -159°; C1-C2-C4-C5 -170°; C4-C5-C6-C7 -166°; C8-C9-N10-O11 1°  9.36
3          C1-C2-O3-H17 -2°; C1-C2-C4-C5 -28°; C4-C5-C6-C7 179°; C8-C9-N10-O11 179°    13.10
4          C1-C2-O3-H17 165°; C1-C2-C4-C5 -38°; C4-C5-C6-C7 166°; C8-C9-N10-O11 179°   19.52

**C=C(O)/C=C\c1cccs1**

conformer  shape                                                   relative energy (kJ/mol)
1          C1-C2-O3-H13 -177°; C1-C2-C4-C5 172°; C4-C5-C6-C7 -47°  0.00
2          C1-C2-O3-H13 -3°; C1-C2-C4-C5 -175°; C4-C5-C6-C7 29°    8.76
3          C1-C2-O3-H13 1°; C1-C2-C4-C5 41°; C4-C5-C6-C7 20°       11.67
4          C1-C2-O3-H13 168°; C1-C2-C4-C5 -55°; C4-C5-C6-C7 -6°    14.14